**Computed geometry of NNCOC(=O)c1nnns1, C3H5N5O2S (isolated molecules, Å, at the energy minimum)**

Rotational constants (GHz): 2.412, 0.493, 0.420

16
NNCOC(=O)c1nnns1 C3H5N5O2S
N -0.2813 -2.3240 -1.7672
N -0.8958 -1.1124 -2.1784
C -0.2976 0.0689 -1.7070
O -0.2704 0.0607 -0.2315
C 0.3146 1.1090 0.3170
O 0.7812 2.0524 -0.2734
C 0.3573 1.0270 1.8037
N -0.0833 0.0297 2.5270
N 0.1171 0.2662 3.8447
N 0.6817 1.3843 4.1271
S 1.0236 2.2619 2.7507
H 0.4981 -2.5040 -2.3838
H 0.0636 -2.2447 -0.8169
H -1.8766 -1.1606 -1.9485
H 0.7341 0.1467 -2.0397
H -0.8663 0.9391 -2.0235